Computed electron affinities of radicals (isolated molecules, 298.15 K, ±2 kJ/mol)

radical                                 anion                                   electron affinity (kJ/mol)
CC(C)C1CC[N]CN1                         CC(C)C1CC[N-]CN1                        100.8
CC(C)C1CCNC[N]1                         CC(C)C1CCNC[N-]1                        109.3
NC(=O)[CH]SC1c2cnncc2C1C(=O)NC1CCCCS1   NC(=O)[CH-]SC1c2cnncc2C1C(=O)NC1CCCCS1  213.1
O=C(S)[CH]Cc1ccccc1                     O=C(S)[CH-]Cc1ccccc1                    218.7
[CH2]C(=O)c1ncccc1[N+](=O)[O-]          [CH2-]C(=O)c1ncccc1[N+](=O)[O-]         232.5
N#CN1CC(CO)[CH]C1=O                     N#CN1CC(CO)[CH-]C1=O                    241.9
[CH2]C(=O)Oc1ccncc1-c1ccccc1            [CH2-]C(=O)Oc1ccncc1-c1ccccc1           243.5
N#CN1CC(C[O])CC1=O                      N#CN1CC(C[O-])CC1=O                     276.6
O=C([S])CCc1ccccc1                      O=C([S-])CCc1ccccc1                     288.3
NC(=O)CSC1[C](C(=O)NC2CCCCS2)c2cnncc21  NC(=O)CSC1c2cnncc2[C-]1C(=O)NC1CCCCS1   292.2
O=C1C=C(C2CCC2)[N]C(=O)N1               O=c1cc(C2CCC2)[n-]c(=O)[nH]1            334.8
O=C1C=C(C2CCC2)NC(=O)[N]1               O=c1cc(C2CCC2)[nH]c(=O)[n-]1            366.9
NC(=O)CSC1c2cnncc2C1C(=O)[N]C1CCCCS1    NC(=O)CSC1c2cnncc2C1C(=O)[N-]C1CCCCS1   379.9
[NH]C(=O)CSC1c2cnncc2C1C(=O)NC1CCCCS1   [NH-]C(=O)CSC1c2cnncc2C1C(=O)NC1CCCCS1  410.7